**Calculated conformers (gas phase, atoms numbered as in the SMILES, hydrogens last, ±0.1 kcal/mol)**

**CC(C)(C)[C@H]1CS[C@H](S(N)(=O)=O)[C@H]2NCCC[C@H]21**

conformer: shape, energy above the lowest (kcal/mol)
1: C1-C2-C5-C6 -166°; S7-C8-S9-N10 42°; C8-S9-N10-H32 -108°; C2 on C5 equatorial; S9 on C8 equatorial; N14 on C13 equatorial; C17 on C18 axial; C8 on C13 axial; C5 on C18 equatorial, 0.00
2: C1-C2-C5-C6 -164°; S7-C8-S9-N10 -70°; C8-S9-N10-H32 -137°; C2 on C5 equatorial; S9 on C8 equatorial; N14 on C13 equatorial; C17 on C18 axial; C8 on C13 axial; C5 on C18 equatorial; hydrogen bond N14-H···O12 2.16 Å, 0.01
3: C1-C2-C5-C6 78°; S7-C8-S9-N10 163°; C8-S9-N10-H32 -76°; C2 on C5 equatorial; S9 on C8 equatorial; N14 on C13 equatorial; C17 on C18 axial; C8 on C13 axial; C5 on C18 equatorial; hydrogen bond N10-H···N14 2.13 Å, 0.27
4: C1-C2-C5-C6 -167°; S7-C8-S9-N10 -98°; C8-S9-N10-H32 -57°; C2 on C5 equatorial; S9 on C8 equatorial; N14 on C13 equatorial; C17 on C18 axial; C8 on C13 axial; C5 on C18 equatorial; hydrogen bond N10-H···N14 2.22 Å, 0.49
5: C1-C2-C5-C6 77°; S7-C8-S9-N10 157°; C8-S9-N10-H32 84°; C2 on C5 equatorial; S9 on C8 equatorial; N14 on C13 equatorial; C17 on C18 axial; C8 on C13 axial; C5 on C18 equatorial, 0.53

**CC(C)(C)[C@H]1CS[C@H](S(N)(=O)=O)[C@H]2NCCC[C@@H]21**

1: C1-C2-C5-C6 -83°; S7-C8-S9-N10 49°; C8-S9-N10-H32 67°; C2 on C5 equatorial; S9 on C8 equatorial; N14 on C13 equatorial; C17 on C18 equatorial; C8 on C13 equatorial; C5 on C18 equatorial; hydrogen bond N14-H···O11 2.07 Å, 0.00
2: C1-C2-C5-C6 153°; S7-C8-S9-N10 155°; C8-S9-N10-H32 83°; C2 on C5 equatorial; S9 on C8 equatorial; N14 on C13 equatorial; C17 on C18 equatorial; C8 on C13 equatorial; C5 on C18 equatorial, 0.81
3: C1-C2-C5-C6 67°; S7-C8-S9-N10 53°; C8-S9-N10-H32 -57°, 1.02
4: C1-C2-C5-C6 -52°; S7-C8-S9-N10 56°; C8-S9-N10-H32 -97°; hydrogen bond N14-H···O12 2.21 Å, 1.44

**CC(C)(C)[C@H]1CS[C@@H](S(N)(=O)=O)[C@H]2NCCC[C@H]21**

1: C1-C2-C5-C6 -49°; S7-C8-S9-N10 58°; C8-S9-N10-H32 -76°; hydrogen bond N10-H···N14 2.13 Å, 0.00
2: C1-C2-C5-C6 -171°; S7-C8-S9-N10 -55°; C8-S9-N10-H32 60°; hydrogen bond N14-H···O11 2.19 Å, 1.67
3: C1-C2-C5-C6 -175°; S7-C8-S9-N10 -50°; C8-S9-N10-H32 -118°; hydrogen bond N14-H···O11 2.12 Å, 2.70
4: C1-C2-C5-C6 72°; S7-C8-S9-N10 -58°; C8-S9-N10-H32 -139°, 3.95

**CC(C)(C)[C@H]1CS[C@H]2[C@@H]1OC[C@@H]1CCS[C@@H]12**

1: C1-C2-C5-C6 -171°; S7 on C8 axial; C5 on C9 equatorial; C13 on C12 equatorial; S15 on C16 axial, 0.00
2: C1-C2-C5-C6 -76°, 1.52
3: C1-C2-C5-C6 177°, 2.42
4: C1-C2-C5-C6 -58°, 2.51